A distorted molecule, computed positions (Å), relaxed positions (Å), forces (eV/Å, ±0.009) and work on the way back, half of force times distance (eV). Atoms in the order of the SMILES, hydrogens last

OCC1CCCC1

O1: at (0.660, -2.523, 1.378); relaxed (0.681, -2.526, 1.391); force (-0.106, 0.217, 0.266); work (0.000)
C2: at (-0.204, -1.235, 1.620); relaxed (0.037, -1.273, 1.559); force (8.366, -1.482, 0.796); work (1.012)
C3: at (-0.155, -0.572, 0.406); relaxed (-0.268, -0.578, 0.250); force (-7.312, 0.282, -9.470); work (1.151)
C4: at (-0.947, 0.896, 0.395); relaxed (-1.005, 0.749, 0.427); force (-5.557, -8.567, -1.523); work (0.766)
C5: at (-0.860, 1.360, -0.919); relaxed (-0.861, 1.439, -0.934); force (0.745, 3.160, -3.495); work (0.151)
C6: at (0.475, 0.777, -1.534); relaxed (0.471, 0.915, -1.524); force (-1.195, 7.774, 0.251); work (0.540)
C7: at (0.983, -0.111, -0.671); relaxed (0.973, -0.153, -0.536); force (4.799, -9.705, 9.896); work (0.848)
H8: at (1.480, -2.458, 0.791); relaxed (1.528, -2.370, 0.970); force (-2.050, 0.843, 1.237); work (0.099)
H9: at (-0.935, -1.532, 2.286); relaxed (-0.883, -1.487, 2.100); force (-2.077, -0.390, 0.320); work (-0.093)
H10: at (0.514, -0.548, 2.106); relaxed (0.643, -0.608, 2.185); force (-0.081, -0.435, 1.691); work (0.075)
H11: at (-0.806, -1.435, -0.373); relaxed (-0.874, -1.248, -0.367); force (1.000, 2.502, 1.655); work (0.205)
H12: at (-2.054, 0.661, 0.658); relaxed (-2.043, 0.625, 0.734); force (1.629, 0.358, -0.247); work (-0.007)
H13: at (-0.578, 1.154, 1.223); relaxed (-0.499, 1.332, 1.202); force (3.306, 4.233, 5.815); work (0.446)
H14: at (-0.877, 2.487, -0.850); relaxed (-0.877, 2.524, -0.846); force (0.336, -0.895, -0.800); work (-0.018)
H15: at (-1.695, 1.101, -1.591); relaxed (-1.692, 1.158, -1.579); force (0.165, -0.156, 0.704); work (0.000)
H16: at (1.150, 1.666, -1.533); relaxed (1.202, 1.712, -1.650); force (-0.267, -0.639, -0.802); work (0.025)
H17: at (0.380, 0.391, -2.442); relaxed (0.305, 0.479, -2.508); force (-0.660, -1.211, -3.940); work (0.101)
H18: at (1.638, 0.109, 0.297); relaxed (1.690, 0.290, 0.163); force (0.209, 1.007, -2.637); work (0.273)
H19: at (1.484, -1.195, -1.017); relaxed (1.471, -0.982, -1.038); force (-1.251, 3.103, 0.282); work (0.336)

Sum of the work: 5.911 eV. Energy above the relaxed shape: 6.159 eV